# Computed conformers (gas phase, atoms numbered as in the SMILES, hydrogens last, ±0.004 eV)

## C#Cc1cc2cccc(N(C)C)c2[nH]1

| conformer | shape | relative energy (eV) |
| --- | --- | --- |
| 1 | C8-C9-N10-C11 17° | 0.000 |
| 2 | C8-C9-N10-C11 -62° | 0.061 |
| 3 | C8-C9-N10-C11 -118° | 0.177 |
| 4 | C8-C9-N10-C11 -71° | 0.185 |

## C[C@H]1Cc2c(C#N)ncnc2S1

| conformer | shape | relative energy (eV) |
| --- | --- | --- |
| 1 | differs in other angles | 0.000 |
| 2 | differs in other angles | 0.012 |

## COC[N@]1C[C@H]1NC(C)=O

| conformer | shape | relative energy (eV) |
| --- | --- | --- |
| 1 | C1-O2-C3-N4 -179°; O2-C3-N4-C5 35°; C5-C6-N7-C8 -114°; C6-N7-C8-C9 180° | 0.000 |
| 2 | C1-O2-C3-N4 -67°; O2-C3-N4-C5 -86°; C5-C6-N7-C8 -110°; C6-N7-C8-C9 179° | 0.002 |
| 3 | C1-O2-C3-N4 70°; O2-C3-N4-C5 156°; C5-C6-N7-C8 -101°; C6-N7-C8-C9 -179° | 0.005 |
| 4 | C1-O2-C3-N4 -69°; O2-C3-N4-C5 -84°; C5-C6-N7-C8 -112°; C6-N7-C8-C9 179° | 0.013 |

## C[S@](=O)[C@H](C=O)/C=C/c1ccc(C(F)(F)F)cc1

| conformer | shape | relative energy (eV) |
| --- | --- | --- |
| 1 | C1-S2-C4-C5 65°; S2-C4-C5-O6 -103°; S2-C4-C7-C8 -80°; C7-C8-C9-C10 -1°; C11-C12-C13-F14 -152° | 0.000 |
| 2 | C1-S2-C4-C5 65°; S2-C4-C5-O6 -103°; S2-C4-C7-C8 -80°; C7-C8-C9-C10 9°; C11-C12-C13-F14 131° | 0.001 |
| 3 | C1-S2-C4-C5 -173°; S2-C4-C5-O6 111°; S2-C4-C7-C8 -122°; C7-C8-C9-C10 -17°; C11-C12-C13-F14 143° | 0.054 |
| 4 | C1-S2-C4-C5 -179°; S2-C4-C5-O6 92°; S2-C4-C7-C8 63°; C7-C8-C9-C10 -23°; C11-C12-C13-F14 10° | 0.073 |
| 5 | C1-S2-C4-C5 59°; S2-C4-C5-O6 -106°; S2-C4-C7-C8 103°; C7-C8-C9-C10 16°; C11-C12-C13-F14 -68° | 0.088 |

## C[S@](=O)[C@@H](C=O)/C=C/c1ccc(C(F)(F)F)cc1

| conformer | shape | relative energy (eV) |
| --- | --- | --- |
| 1 | C1-S2-C4-C5 -77°; S2-C4-C5-O6 99°; S2-C4-C7-C8 75°; C7-C8-C9-C10 -19°; C11-C12-C13-F14 148° | 0.000 |
| 2 | C1-S2-C4-C5 58°; S2-C4-C5-O6 -101°; S2-C4-C7-C8 115°; C7-C8-C9-C10 3°; C11-C12-C13-F14 -42° | 0.043 |
| 3 | C1-S2-C4-C5 62°; S2-C4-C5-O6 -98°; S2-C4-C7-C8 -61°; C7-C8-C9-C10 21°; C11-C12-C13-F14 -1° | 0.052 |
| 4 | C1-S2-C4-C5 165°; S2-C4-C5-O6 113°; S2-C4-C7-C8 106°; C7-C8-C9-C10 -16°; C11-C12-C13-F14 -10° | 0.055 |
| 5 | C1-S2-C4-C5 -70°; S2-C4-C5-O6 15°; S2-C4-C7-C8 -111°; C7-C8-C9-C10 -19°; C11-C12-C13-F14 -101° | 0.079 |

## C[S@](=O)[C@@H](C=O)/C=C\c1ccc(C(F)(F)F)cc1

| conformer | shape | relative energy (eV) |
| --- | --- | --- |
| 1 | C1-S2-C4-C5 -81°; S2-C4-C5-O6 93°; S2-C4-C7-C8 105°; C7-C8-C9-C10 136°; C11-C12-C13-F14 177° | 0.000 |
| 2 | C1-S2-C4-C5 56°; S2-C4-C5-O6 -121°; S2-C4-C7-C8 133°; C7-C8-C9-C10 40°; C11-C12-C13-F14 163° | 0.032 |
| 3 | C1-S2-C4-C5 55°; S2-C4-C5-O6 -121°; S2-C4-C7-C8 134°; C7-C8-C9-C10 -142°; C11-C12-C13-F14 -108° | 0.033 |
| 4 | C1-S2-C4-C5 164°; S2-C4-C5-O6 128°; S2-C4-C7-C8 115°; C7-C8-C9-C10 -131°; C11-C12-C13-F14 -76° | 0.073 |